**Bonds broken and formed, computed (gas phase, 298.15 K, bond dissociation enthalpies in kJ/mol, machine-learned potential, ±1.8 kJ/mol)**

CC(F)[N+](=O)[O-] + hydrogen chloride (Cl) → CC(F)Cl + O=[NH+][O-]: ΔH 30.1 kJ/mol
  broken: C-N in CC(F)[N+](=O)[O-] 251.2, Cl-H in hydrogen chloride (Cl) 431.1
  formed: C-Cl in CC(F)Cl 357.7, N-H in O=[NH+][O-] 294.5